# Enthalpies of homolysis of CS(=O)(=O)C1([N+](=O)[O-])CNCS1 (calculated, gas phase, 298.15 K, ±0.5 kcal/mol)

bond: radicals formed, enthalpy of homolysis (kcal/mol)
- C-N: CS(=O)(=O)[C]1CNCS1 + O=[N+][O-], 46.6
- C-S: C[S](=O)=O + O=[N+]([O-])[C]1CNCS1, 54.5
- C-S: [CH3] + O=[N+]([O-])C1([S](=O)=O)CNCS1, 73.4
- C-H: CS(=O)(=O)C1([N+](=O)[O-])CN[CH]S1 + [H], 94.1
- C-H: CS(=O)(=O)C1([N+](=O)[O-])[CH]NCS1 + [H], 94.4
- N-H: CS(=O)(=O)C1([N+](=O)[O-])C[N]CS1 + [H], 98.2
- C-H: [CH2]S(=O)(=O)C1([N+](=O)[O-])CNCS1 + [H], 104.8